**Computed bond strengths (gas phase, 298.15 K, some bonds left out, ±0.5 kcal/mol)**

**OCc1noc(Br)n1**

{"bond": "C-O", "radicals_formed": "hydroxyl radical ([OH]) + [CH2]c1noc(Br)n1", "bond_dissociation_enthalpy_kcal_per_mol": 84.0}
{"bond": "C-C", "radicals_formed": "[CH2]O + Brc1n[c]no1", "bond_dissociation_enthalpy_kcal_per_mol": 108.0}
{"bond": "C-Br", "radicals_formed": "OCc1n[c]on1 + bromine atom ([Br])", "bond_dissociation_enthalpy_kcal_per_mol": 83.7}
{"bond": "O-H", "radicals_formed": "[O]Cc1noc(Br)n1 + hydrogen atom ([H])", "bond_dissociation_enthalpy_kcal_per_mol": 107.6}
{"bond": "C-H", "radicals_formed": "O[CH]c1noc(Br)n1 + hydrogen atom ([H])", "bond_dissociation_enthalpy_kcal_per_mol": 83.4}

**C=Cc1nccc(OC)n1**

{"bond": "C-C", "radicals_formed": "vinyl radical ([CH]=C) + COc1ccn[c]n1", "bond_dissociation_enthalpy_kcal_per_mol": 114.7}
{"bond": "C-O", "radicals_formed": "C=Cc1n[c]ccn1 + methoxy radical (C[O])", "bond_dissociation_enthalpy_kcal_per_mol": 105.5}
{"bond": "C-O", "radicals_formed": "C=Cc1nccc([O])n1 + methyl radical ([CH3])", "bond_dissociation_enthalpy_kcal_per_mol": 80.1}
{"bond": "C-H", "radicals_formed": "[CH]=Cc1nccc(OC)n1 + hydrogen atom ([H])", "bond_dissociation_enthalpy_kcal_per_mol": 112.5}
{"bond": "C-H", "radicals_formed": "C=[C]c1nccc(OC)n1 + hydrogen atom ([H])", "bond_dissociation_enthalpy_kcal_per_mol": 112.5}
{"bond": "C-H", "radicals_formed": "C=Cc1n[c]cc(OC)n1 + hydrogen atom ([H])", "bond_dissociation_enthalpy_kcal_per_mol": 107.7}
{"bond": "C-H", "radicals_formed": "C=Cc1nc[c]c(OC)n1 + hydrogen atom ([H])", "bond_dissociation_enthalpy_kcal_per_mol": 116.1}
{"bond": "C-H", "radicals_formed": "[CH2]Oc1ccnc(C=C)n1 + hydrogen atom ([H])", "bond_dissociation_enthalpy_kcal_per_mol": 99.1}

**FCCc1ccc(C(F)(F)F)cc1**

{"bond": "C-F", "radicals_formed": "fluorine atom ([F]) + [CH2]Cc1ccc(C(F)(F)F)cc1", "bond_dissociation_enthalpy_kcal_per_mol": 113.0}
{"bond": "C-C", "radicals_formed": "[CH2]F + [CH2]c1ccc(C(F)(F)F)cc1", "bond_dissociation_enthalpy_kcal_per_mol": 79.6}
{"bond": "C-C", "radicals_formed": "[CH2]CF + FC(F)(F)c1cc[c]cc1", "bond_dissociation_enthalpy_kcal_per_mol": 103.9}
{"bond": "C-C", "radicals_formed": "FCCc1cc[c]cc1 + F[C](F)F", "bond_dissociation_enthalpy_kcal_per_mol": 110.7}
{"bond": "C-F", "radicals_formed": "FCCc1ccc([C](F)F)cc1 + fluorine atom ([F])", "bond_dissociation_enthalpy_kcal_per_mol": 119.3}
{"bond": "C-H", "radicals_formed": "F[CH]Cc1ccc(C(F)(F)F)cc1 + hydrogen atom ([H])", "bond_dissociation_enthalpy_kcal_per_mol": 99.9}
{"bond": "C-H", "radicals_formed": "FC[CH]c1ccc(C(F)(F)F)cc1 + hydrogen atom ([H])", "bond_dissociation_enthalpy_kcal_per_mol": 89.8}
{"bond": "C-H", "radicals_formed": "FCCc1[c]cc(C(F)(F)F)cc1 + hydrogen atom ([H])", "bond_dissociation_enthalpy_kcal_per_mol": 113.3}
{"bond": "C-H", "radicals_formed": "FCCc1c[c]c(C(F)(F)F)cc1 + hydrogen atom ([H])", "bond_dissociation_enthalpy_kcal_per_mol": 114.1}

**NCC(=O)OCC1CC1**

{"bond": "C-N", "radicals_formed": "amino radical ([NH2]) + [CH2]C(=O)OCC1CC1", "bond_dissociation_enthalpy_kcal_per_mol": 82.5}
{"bond": "C-C", "radicals_formed": "[CH2]N + O=[C]OCC1CC1", "bond_dissociation_enthalpy_kcal_per_mol": 86.3}
{"bond": "C-O", "radicals_formed": "NC[C]=O + [O]CC1CC1", "bond_dissociation_enthalpy_kcal_per_mol": 99.3}
{"bond": "C-C", "radicals_formed": "[CH2]OC(=O)CN + [CH]1CC1", "bond_dissociation_enthalpy_kcal_per_mol": 98.9}
{"bond": "N-H", "radicals_formed": "[NH]CC(=O)OCC1CC1 + hydrogen atom ([H])", "bond_dissociation_enthalpy_kcal_per_mol": 100.4}
{"bond": "C-H", "radicals_formed": "N[CH]C(=O)OCC1CC1 + hydrogen atom ([H])", "bond_dissociation_enthalpy_kcal_per_mol": 81.0}
{"bond": "C-H", "radicals_formed": "NCC(=O)O[CH]C1CC1 + hydrogen atom ([H])", "bond_dissociation_enthalpy_kcal_per_mol": 96.4}
{"bond": "C-H", "radicals_formed": "NCC(=O)OC[C]1CC1 + hydrogen atom ([H])", "bond_dissociation_enthalpy_kcal_per_mol": 107.3}
{"bond": "C-H", "radicals_formed": "NCC(=O)OCC1[CH]C1 + hydrogen atom ([H])", "bond_dissociation_enthalpy_kcal_per_mol": 108.9}

**O=C(S)C=CC(O)Cc1ccccc1**

{"bond": "C-S", "radicals_formed": "O=[C]C=CC(O)Cc1ccccc1 + sulfanyl radical ([SH])", "bond_dissociation_enthalpy_kcal_per_mol": 74.0}
{"bond": "C-C", "radicals_formed": "O=[C]S + [CH]=CC(O)Cc1ccccc1", "bond_dissociation_enthalpy_kcal_per_mol": 94.8}
{"bond": "C-C", "radicals_formed": "[CH]=CC(=O)S + O[CH]Cc1ccccc1", "bond_dissociation_enthalpy_kcal_per_mol": 99.2}
{"bond": "C-O", "radicals_formed": "O=C(S)C=C[CH]Cc1ccccc1 + hydroxyl radical ([OH])", "bond_dissociation_enthalpy_kcal_per_mol": 80.2}
{"bond": "C-C", "radicals_formed": "O=C(S)C=C[CH]O + benzyl radical ([CH2]c1ccccc1)", "bond_dissociation_enthalpy_kcal_per_mol": 49.8}
{"bond": "C-C", "radicals_formed": "[CH2]C(O)C=CC(=O)S + phenyl radical ([c]1ccccc1)", "bond_dissociation_enthalpy_kcal_per_mol": 105.0}
{"bond": "S-H", "radicals_formed": "O=C([S])C=CC(O)Cc1ccccc1 + hydrogen atom ([H])", "bond_dissociation_enthalpy_kcal_per_mol": 88.4}
{"bond": "C-H", "radicals_formed": "O=C(S)[C]=CC(O)Cc1ccccc1 + hydrogen atom ([H])", "bond_dissociation_enthalpy_kcal_per_mol": 111.5}
{"bond": "C-H", "radicals_formed": "O=C(S)C=[C]C(O)Cc1ccccc1 + hydrogen atom ([H])", "bond_dissociation_enthalpy_kcal_per_mol": 107.3}
{"bond": "C-H", "radicals_formed": "O=C(S)C=C[C](O)Cc1ccccc1 + hydrogen atom ([H])", "bond_dissociation_enthalpy_kcal_per_mol": 70.6}
{"bond": "O-H", "radicals_formed": "[O]C(C=CC(=O)S)Cc1ccccc1 + hydrogen atom ([H])", "bond_dissociation_enthalpy_kcal_per_mol": 107.7}
{"bond": "C-H", "radicals_formed": "O=C(S)C=CC(O)[CH]c1ccccc1 + hydrogen atom ([H])", "bond_dissociation_enthalpy_kcal_per_mol": 92.4}
{"bond": "C-H", "radicals_formed": "O=C(S)C=CC(O)Cc1[c]cccc1 + hydrogen atom ([H])", "bond_dissociation_enthalpy_kcal_per_mol": 112.7}
{"bond": "C-H", "radicals_formed": "O=C(S)C=CC(O)Cc1c[c]ccc1 + hydrogen atom ([H])", "bond_dissociation_enthalpy_kcal_per_mol": 112.8}
{"bond": "C-H", "radicals_formed": "O=C(S)C=CC(O)Cc1cc[c]cc1 + hydrogen atom ([H])", "bond_dissociation_enthalpy_kcal_per_mol": 113.0}

**CS(=O)(=O)c1ncccc1S**

{"bond": "C-S", "radicals_formed": "methyl radical ([CH3]) + O=[S](=O)c1ncccc1S", "bond_dissociation_enthalpy_kcal_per_mol": 74.2}
{"bond": "C-S", "radicals_formed": "C[S](=O)=O + Sc1[c]nccc1", "bond_dissociation_enthalpy_kcal_per_mol": 75.6}
{"bond": "C-S", "radicals_formed": "CS(=O)(=O)c1[c]cccn1 + sulfanyl radical ([SH])", "bond_dissociation_enthalpy_kcal_per_mol": 89.8}
{"bond": "C-H", "radicals_formed": "[CH2]S(=O)(=O)c1ncccc1S + hydrogen atom ([H])", "bond_dissociation_enthalpy_kcal_per_mol": 105.1}
{"bond": "C-H", "radicals_formed": "CS(=O)(=O)c1n[c]ccc1S + hydrogen atom ([H])", "bond_dissociation_enthalpy_kcal_per_mol": 109.2}
{"bond": "C-H", "radicals_formed": "CS(=O)(=O)c1nc[c]cc1S + hydrogen atom ([H])", "bond_dissociation_enthalpy_kcal_per_mol": 113.8}
{"bond": "C-H", "radicals_formed": "CS(=O)(=O)c1ncc[c]c1S + hydrogen atom ([H])", "bond_dissociation_enthalpy_kcal_per_mol": 113.2}
{"bond": "S-H", "radicals_formed": "CS(=O)(=O)c1ncccc1[S] + hydrogen atom ([H])", "bond_dissociation_enthalpy_kcal_per_mol": 85.7}